Calculated bond strengths (isolated molecules, 298.15 K, some bonds left out, machine-learned potential, ±0.02 eV):

O=C(OCCO)C(O)Cl:

| bond | radicals formed | bond dissociation enthalpy (eV) |
| --- | --- | --- |
| C-O | O=[C]C(O)Cl + [O]CCO | 4.458 |
| C-C | [CH2]OC(=O)C(O)Cl + [CH2]O | 3.840 |
| C-O | [CH2]COC(=O)C(O)Cl + hydroxyl radical, [OH] | 4.154 |
| C-C | O=[C]OCCO + O[CH]Cl | 3.836 |
| C-O | O=C([CH]Cl)OCCO + hydroxyl radical, [OH] | 3.984 |
| C-Cl | O=C([CH]O)OCCO + chlorine atom, [Cl] | 3.022 |
| C-H | O=C(O[CH]CO)C(O)Cl + hydrogen atom, [H] | 4.352 |
| C-H | O=C(OC[CH]O)C(O)Cl + hydrogen atom, [H] | 4.008 |
| O-H | [O]CCOC(=O)C(O)Cl + hydrogen atom, [H] | 4.664 |
| C-H | O=C(OCCO)[C](O)Cl + hydrogen atom, [H] | 3.887 |
| O-H | [O]C(Cl)C(=O)OCCO + hydrogen atom, [H] | 4.819 |

O=C(OCCO)C(O)O:

| bond | radicals formed | bond dissociation enthalpy (eV) |
| --- | --- | --- |
| C-O | O=[C]C(O)O + [O]CCO | 4.396 |
| C-C | [CH2]OC(=O)C(O)O + [CH2]O | 3.815 |
| C-O | [CH2]COC(=O)C(O)O + hydroxyl radical, [OH] | 4.147 |
| C-C | O=[C]OCCO + O[CH]O | 3.936 |
| C-O | O=C([CH]O)OCCO + hydroxyl radical, [OH] | 3.669 |
| C-H | O=C(O[CH]CO)C(O)O + hydrogen atom, [H] | 4.326 |
| C-H | O=C(OC[CH]O)C(O)O + hydrogen atom, [H] | 3.978 |
| O-H | [O]CCOC(=O)C(O)O + hydrogen atom, [H] | 4.649 |
| C-H | O=C(OCCO)[C](O)O + hydrogen atom, [H] | 3.631 |
| O-H | [O]C(O)C(=O)OCCO + hydrogen atom, [H] | 4.648 |